**Computed bond dissociation enthalpy by substituent (isolated molecules, 298.15 K, machine-learned potential, ±1.9 kJ/mol)**

substituent    molecule          product                    bond dissociation enthalpy (kJ/mol)
aminomethyl    CC(CCN)CCN        CC([CH]CN)CCN + [H]        408
dimethylamino  CC(CCN)CN(C)C     CC([CH]CN)CN(C)C + [H]     413
ethyl          CCCC(C)CCN        CCCC(C)[CH]CN + [H]        413
mercapto       CC(CS)CCN         CC([CH]CN)CS + [H]         414
fluoro         CC(CF)CCN         CC([CH]CN)CF + [H]         415
tert-butyl     CC(CCN)CC(C)(C)C  CC([CH]CN)CC(C)(C)C + [H]  415
carboxy        CC(CCN)CC(=O)O    CC([CH]CN)CC(=O)O + [H]    415
methyl         CCC(C)CCN         CCC(C)[CH]CN + [H]         416
H              CC(C)CCN          CC(C)[CH]CN + [H]          416
hydroxy        CC(CO)CCN         CC([CH]CN)CO + [H]         416
ethynyl        C#CCC(C)CCN       C#CCC(C)[CH]CN + [H]       418
acetyl         CC(=O)CC(C)CCN    CC(=O)CC(C)[CH]CN + [H]    420

substituent    molecule                       product                                bond dissociation enthalpy (kJ/mol)
sulfooxy       CC(=O)OCc1cccc(OS(=O)(=O)O)c1  CC(=O)OCc1c[c]cc(OS(=O)(=O)O)c1 + [H]  466
H              CC(=O)OCc1ccccc1               CC(=O)OCc1c[c]ccc1 + [H]               471
carboxymethyl  CC(=O)OCc1cccc(CC(=O)O)c1      CC(=O)OCc1c[c]cc(CC(=O)O)c1 + [H]      472
methylperoxy   COOc1cccc(COC(C)=O)c1          COOc1c[c]cc(COC(C)=O)c1 + [H]          472
phenoxy        CC(=O)OCc1cccc(Oc2ccccc2)c1    CC(=O)OCc1c[c]cc(Oc2ccccc2)c1 + [H]    472
nitrosooxy     CC(=O)OCc1cccc(ON=O)c1         CC(=O)OCc1c[c]cc(ON=O)c1 + [H]         473
phosphono      CC(=O)OCc1cccc(P(=O)(O)O)c1    CC(=O)OCc1c[c]cc(P(=O)(O)O)c1 + [H]    473
peroxycarboxy  CC(=O)OCc1cccc(C(=O)OO)c1      CC(=O)OCc1c[c]cc(C(=O)OO)c1 + [H]      474
cyano          CC(=O)OCc1cccc(C#N)c1          CC(=O)OCc1c[c]cc(C#N)c1 + [H]          475

substituent  molecule              product                        bond dissociation enthalpy (kJ/mol)
methoxy      COC1CCCCN1            COC1CC[CH]CN1 + [H]            417
benzyl       c1ccc(CC2CCCCN2)cc1   [CH]1CCC(Cc2ccccc2)NC1 + [H]   417
aminomethyl  NCC1CCCCN1            NCC1CC[CH]CN1 + [H]            417
methylthio   CSC1CCCCN1            CSC1CC[CH]CN1 + [H]            418
carbamoyl    NC(=O)C1CCCCN1        NC(=O)C1CC[CH]CN1 + [H]        418
hydroxy      OC1CCCCN1             OC1CC[CH]CN1 + [H]             418
isopropyl    CC(C)C1CCCCN1         CC(C)C1CC[CH]CN1 + [H]         419
phenyl       c1ccc(C2CCCCN2)cc1    [CH]1CCC(c2ccccc2)NC1 + [H]    420
vinyl        C=CC1CCCCN1           C=CC1CC[CH]CN1 + [H]           421
acetyl       CC(=O)C1CCCCN1        CC(=O)C1CC[CH]CN1 + [H]        421
nitro        O=[N+]([O-])C1CCCCN1  O=[N+]([O-])C1CC[CH]CN1 + [H]  421
acetamido    CC(=O)NC1CCCCN1       CC(=O)NC1CC[CH]CN1 + [H]       424